**Deprotonation enthalpies of CC(=O)NCO[N+](=O)[O-] (calculated, isolated molecules, 298.15 K, ±0.02 eV)**

ion formed: atom, deprotonation enthalpy (eV)
CC(=O)[N-]CO[N+](=O)[O-]: N, 14.970
[CH2-]C(=O)NCO[N+](=O)[O-]: C, 15.697